# Enthalpies of homolysis, calculated (gas phase, 298.15 K, from a machine-learned potential, ±2 kJ/mol)

## CSc1ccncc1C(C)C

bond: radicals formed; enthalpy of homolysis (kJ/mol)
C-S: [CH3] + CC(C)c1cnccc1[S]; 289
C-S: C[S] + CC(C)c1[c]ccnc1; 351
C-C: CSc1[c]cncc1 + C[CH]C; 414
C-C: C[CH]c1cnccc1SC + [CH3]; 320
C-H: [CH2]Sc1ccncc1C(C)C + [H]; 396
C-H: CSc1[c]cncc1C(C)C + [H]; 467
C-H: CSc1c[c]ncc1C(C)C + [H]; 449
C-H: CSc1ccn[c]c1C(C)C + [H]; 445
C-H: CSc1ccncc1[C](C)C + [H]; 372
C-H: [CH2]C(C)c1cnccc1SC + [H]; 419

## CSc1ccncc1C(N)=O

C-S: [CH3] + NC(=O)c1cnccc1[S]; 285
C-S: C[S] + NC(=O)c1[c]ccnc1; 346
C-C: CSc1[c]cncc1 + N[C]=O; 407
C-N: CSc1ccncc1[C]=O + [NH2]; 401
C-H: [CH2]Sc1ccncc1C(N)=O + [H]; 399
C-H: CSc1[c]cncc1C(N)=O + [H]; 476
C-H: CSc1c[c]ncc1C(N)=O + [H]; 450
C-H: CSc1ccn[c]c1C(N)=O + [H]; 447
N-H: CSc1ccncc1C([NH])=O + [H]; 465